# Calculated geometry of FCC#COc1ccccc1, C9H7FO (isolated molecules, Å, at the energy minimum)

Rotational constants (GHz): 3.258, 0.460, 0.414

18
FCC#COc1ccccc1 C9H7FO
F 2.926 2.778 -2.372
C 1.965 3.242 -1.485
C 0.904 2.265 -1.298
C 0.013 1.471 -1.144
O -0.985 0.645 -1.023
C -0.854 -0.408 -0.115
C -1.972 -1.217 0.012
C -1.923 -2.291 0.890
C -0.769 -2.544 1.627
C 0.338 -1.718 1.480
C 0.306 -0.636 0.604
H 2.467 3.454 -0.543
H 1.563 4.168 -1.892
H -2.855 -0.999 -0.572
H -2.787 -2.929 0.997
H -0.734 -3.381 2.308
H 1.237 -1.910 2.048
H 1.161 0.011 0.478